## Computed reaction energies (gas phase, 298.15 K, ±3 kJ/mol)

| reaction | reaction enthalpy (kJ/mol) | Gibbs energy of reaction (kJ/mol) | log10 K |
| --- | --- | --- | --- |
| ON=Cc1ccn[nH]1 + O[N+](=O)[O-] (nitric acid) = O=[N+]([O-])c1cn[nH]c1C=NO + O (water) | -112 | -106 | 18.7 |
| ON=Cc1ccn[nH]1 + C (methane) = C=NO + Cc1ccn[nH]1 | 39 | 27 | -4.8 |
| ON=Cc1ccn[nH]1 + ClCl (chlorine) = ON=Cc1cc(Cl)n[nH]1 + Cl (hydrogen chloride) | -114 | -112 | 19.6 |
| ON=Cc1ccn[nH]1 + O[N+](=O)[O-] (nitric acid) = O=[N+]([O-])c1cc(C=NO)[nH]n1 + O (water) | -108 | -103 | 18.0 |
| ON=Cc1ccn[nH]1 + ClCl (chlorine) = ON=Cc1[nH]ncc1Cl + Cl (hydrogen chloride) | -109 | -108 | 18.9 |
| ON=Cc1ccn[nH]1 + [H][H] (hydrogen) = ONCc1ccn[nH]1 | -48 | -14 | 2.5 |
| CC(=O)c1c[nH]c2cc(N)ccc12 + CO (methanol) = COC(C)(O)c1c[nH]c2cc(N)ccc12 | -23 | 33 | -5.9 |
| CC(=O)c1c[nH]c2cc(N)ccc12 + [H][H] (hydrogen) = CC(O)c1c[nH]c2cc(N)ccc12 | -39 | -2 | 0.4 |
| CC(=O)c1c[nH]c2cc(N)ccc12 + O[N+](=O)[O-] (nitric acid) = CC(=O)c1c[nH]c2c([N+](=O)[O-])c(N)ccc12 + O (water) | -155 | -147 | 25.7 |
| CC(=O)c1c[nH]c2cc(N)ccc12 + C (methane) = CC (ethane) + Nc1ccc2c(C=O)c[nH]c2c1 | 37 | 36 | -6.2 |
| CC(=O)c1c[nH]c2cc(N)ccc12 + CN (methylamine) = CN=C(C)c1c[nH]c2cc(N)ccc12 + O (water) | 5 | 10 | -1.7 |
| CC(=O)c1c[nH]c2cc(N)ccc12 + C (methane) = CC=O (acetaldehyde) + Cc1c[nH]c2cc(N)ccc12 | 55 | 46 | -8.0 |
| CC(=O)c1c[nH]c2cc(N)ccc12 + O (water) = CC(O)(O)c1c[nH]c2cc(N)ccc12 | -4 | 46 | -8.1 |
| CC(=O)c1c[nH]c2cc(N)ccc12 + ClCl (chlorine) = CC(=O)c1c[nH]c2c(Cl)c(N)ccc12 + Cl (hydrogen chloride) | -131 | -128 | 22.5 |
| COC(=O)c1c[nH]c2cc(O)ccc12 + O[N+](=O)[O-] (nitric acid) = COC(=O)c1c[nH]c2cc(O)cc([N+](=O)[O-])c12 + O (water) | -101 | -95 | 16.7 |
| COC(=O)c1c[nH]c2cc(O)ccc12 + ClCl (chlorine) = COC(=O)c1c[nH]c2c(Cl)c(O)ccc12 + Cl (hydrogen chloride) | -128 | -125 | 21.9 |
| COC(=O)c1c[nH]c2cc(O)ccc12 + ClCl (chlorine) = O=C(OCCl)c1c[nH]c2cc(O)ccc12 + Cl (hydrogen chloride) | -114 | -112 | 19.6 |
| COC(=O)c1c[nH]c2cc(O)ccc12 + C (methane) = COC=O (methyl formate) + Cc1c[nH]c2cc(O)ccc12 | 52 | 41 | -7.2 |
| COC(=O)c1c[nH]c2cc(O)ccc12 + O[N+](=O)[O-] (nitric acid) = COC(=O)c1c[nH]c2c([N+](=O)[O-])c(O)ccc12 + O (water) | -156 | -145 | 25.4 |
| COC(=O)c1c[nH]c2cc(O)ccc12 + ClCl (chlorine) = COC(=O)c1c(Cl)[nH]c2cc(O)ccc12 + Cl (hydrogen chloride) | -107 | -105 | 18.4 |
| COC(=O)c1c[nH]c2cc(O)ccc12 + O (water) = CO (methanol) + O=C(O)c1c[nH]c2cc(O)ccc12 | 19 | 14 | -2.5 |
| C#Cc1cccc(OC(C)=O)c1N(C)C + O[N+](=O)[O-] (nitric acid) = C#Cc1ccc([N+](=O)[O-])c(OC(C)=O)c1N(C)C + O (water) | -105 | -100 | 17.4 |
| C#Cc1cccc(OC(C)=O)c1N(C)C + O (water) = C#Cc1cccc(O)c1N(C)C + CC(=O)O (acetic acid) | -27 | -33 | 5.8 |
| C#Cc1cccc(OC(C)=O)c1N(C)C + ClCl (chlorine) = C#Cc1ccc(Cl)c(OC(C)=O)c1N(C)C + Cl (hydrogen chloride) | -116 | -114 | 20.0 |
| C#Cc1cccc(OC(C)=O)c1N(C)C + ClCl (chlorine) = C#Cc1c(Cl)ccc(OC(C)=O)c1N(C)C + Cl (hydrogen chloride) | -116 | -114 | 20.0 |
| C#Cc1cccc(OC(C)=O)c1N(C)C + ClCl (chlorine) = C#Cc1cccc(OC(=O)CCl)c1N(C)C + Cl (hydrogen chloride) | -97 | -93 | 16.3 |
| C#Cc1cccc(OC(C)=O)c1N(C)C + [H][H] (hydrogen) = C=Cc1cccc(OC(C)=O)c1N(C)C | -168 | -131 | 22.9 |
| C#Cc1cccc(OC(C)=O)c1N(C)C + C (methane) = C#Cc1cccc(OC=O)c1N(C)C + CC (ethane) | 44 | 42 | -7.4 |
| C#Cc1cccc(OC(C)=O)c1N(C)C + O[N+](=O)[O-] (nitric acid) = C#Cc1cc([N+](=O)[O-])cc(OC(C)=O)c1N(C)C + O (water) | -122 | -117 | 20.5 |
| NN1CCC(F)C1 + ClCl (chlorine) = NN1CC(F)C(Cl)C1 + Cl (hydrogen chloride) | -119 | -116 | 20.4 |
| NN1CCC(F)C1 + ClCl (chlorine) = NN1CC(F)CC1Cl + Cl (hydrogen chloride) | -134 | -132 | 23.2 |
| N#CCC(CO)CC1CCC1 + [H][H] (hydrogen) = CCCCCC(CO)CC#N | -139 | -110 | 19.3 |
| N#CCC(CO)CC1CCC1 + O (water) = NC(=O)CC(CO)CC1CCC1 | -74 | -23 | 4.0 |
| N#CCC(CO)CC1CCC1 + C (methane) = CC(CO)CC#N + CC1CCC1 (methylcyclobutane) | 9 | 0 | -0.0 |
| N#CCC(CO)CC1CCC1 + ClCl (chlorine) = N#CCC(CO)CC1CCC1Cl + Cl (hydrogen chloride) | -137 | -134 | 23.5 |
| N#CCC(CO)CC1CCC1 = C=C(CC#N)CC1CCC1 + O (water) | 34 | -13 | 2.2 |
| N#CCC(CO)CC1CCC1 = N#CCC(C=O)CC1CCC1 + [H][H] (hydrogen) | 74 | 39 | -6.9 |
| N#CCC(CO)CC1CCC1 + C (methane) = CC(CC#N)CC1CCC1 + CO (methanol) | 24 | 16 | -2.9 |
| N#CCC(CO)CC1CCC1 + [H][H] (hydrogen) = CCC(C)CC(CO)CC#N | -142 | -112 | 19.6 |
| CCc1ccc(C(N)=O)cn1 + ClCl (chlorine) = CCc1ncc(C(N)=O)cc1Cl + Cl (hydrogen chloride) | -119 | -115 | 20.2 |
| CCc1ccc(C(N)=O)cn1 + ClCl (chlorine) = NC(=O)c1ccc(CCCl)nc1 + Cl (hydrogen chloride) | -121 | -117 | 20.5 |
| CCc1ccc(C(N)=O)cn1 + O[N+](=O)[O-] (nitric acid) = CCc1ccc(C(N)=O)c([N+](=O)[O-])n1 + O (water) | -108 | -101 | 17.7 |
| CCc1ccc(C(N)=O)cn1 + O[N+](=O)[O-] (nitric acid) = CCc1cc([N+](=O)[O-])c(C(N)=O)cn1 + O (water) | -95 | -89 | 15.5 |
| CCc1ccc(C(N)=O)cn1 + C (methane) = CCc1ccc(C)cn1 + NC=O (formamide) | 34 | 21 | -3.7 |
| CCc1ccc(C(N)=O)cn1 + ClCl (chlorine) = CC(Cl)c1ccc(C(N)=O)cn1 + Cl (hydrogen chloride) | -124 | -120 | 21.0 |
| CCc1ccc(C(N)=O)cn1 + ClCl (chlorine) = CCc1ccc(C(N)=O)c(Cl)n1 + Cl (hydrogen chloride) | -122 | -119 | 20.8 |
| CSCNC(=O)CS(C)(=O)=O + ClCl (chlorine) = CSCNC(=O)C(Cl)S(C)(=O)=O + Cl (hydrogen chloride) | -92 | -90 | 15.7 |
| CSCNC(=O)CS(C)(=O)=O + O (water) = CS(=O)(=O)CC(=O)O + CSCN | 44 | 33 | -5.8 |
| CSCNC(=O)CS(C)(=O)=O + C (methane) = CCS(C)(=O)=O + CSCNC=O | 39 | 25 | -4.3 |
| CSCNC(=O)CS(C)(=O)=O + OO (hydrogen peroxide) = CS(=O)CNC(=O)CS(C)(=O)=O + O (water) | -216 | -209 | 36.7 |
| CSCNC(=O)CS(C)(=O)=O + C (methane) = CS(C)(=O)=O (dimethyl sulfone) + CSCNC(C)=O | 16 | 1 | -0.2 |
| CSCNC(=O)CS(C)(=O)=O + ClCl (chlorine) = CS(=O)(=O)CC(=O)NCSCCl + Cl (hydrogen chloride) | -113 | -109 | 19.1 |